Calculated electron affinities of radicals (gas phase, 298.15 K, ±0.02 eV)

| radical | anion | electron affinity (eV) |
| --- | --- | --- |
| [C]#CC1CCCC(C)C1 | [C-]#CC1CCCC(C)C1 | 2.947 |
| [C]#CC1=NCCO1 | [C-]#CC1=NCCO1 | 3.596 |